Conformers, computed (isolated molecules, atoms numbered as in the SMILES, hydrogens last, ±0.4 kJ/mol):

C=C[C@H](O/C=C\CC#N)C1CCC1

{"conformer": "1", "shape": "C1-C2-C3-O4 -125°; C2-C3-O4-C5 68°; C3-O4-C5-C6 -170°; C5-C6-C7-C8 124°; C2-C3-C10-C11 -67°", "relative_energy_kj_per_mol": 0.00}
{"conformer": "2", "shape": "C1-C2-C3-O4 6°; C2-C3-O4-C5 76°; C3-O4-C5-C6 -171°; C5-C6-C7-C8 122°; C2-C3-C10-C11 -170°", "relative_energy_kj_per_mol": 0.39}
{"conformer": "3", "shape": "C1-C2-C3-O4 -124°; C2-C3-O4-C5 68°; C3-O4-C5-C6 -172°; C5-C6-C7-C8 123°; C2-C3-C10-C11 172°", "relative_energy_kj_per_mol": 0.99}
{"conformer": "4", "shape": "C1-C2-C3-O4 -123°; C2-C3-O4-C5 71°; C3-O4-C5-C6 -174°; C5-C6-C7-C8 -121°; C2-C3-C10-C11 173°", "relative_energy_kj_per_mol": 1.08}
{"conformer": "5", "shape": "C1-C2-C3-O4 -124°; C2-C3-O4-C5 71°; C3-O4-C5-C6 174°; C5-C6-C7-C8 -124°; C2-C3-C10-C11 -172°", "relative_energy_kj_per_mol": 1.92}

C=C[C@H](O/C=C/CC#N)Oc1ccccc1

{"conformer": "1", "shape": "C1-C2-C3-O4 129°; C2-C3-O4-C5 -63°; C3-O4-C5-C6 -170°; C5-C6-C7-C8 1°; C2-C3-O10-C11 -165°", "relative_energy_kj_per_mol": 0.00}
{"conformer": "2", "shape": "C1-C2-C3-O4 -16°; C2-C3-O4-C5 -69°; C3-O4-C5-C6 -177°; C5-C6-C7-C8 2°; C2-C3-O10-C11 -164°", "relative_energy_kj_per_mol": 1.56}
{"conformer": "3", "shape": "C1-C2-C3-O4 -109°; C2-C3-O4-C5 -65°; C3-O4-C5-C6 167°; C5-C6-C7-C8 3°; C2-C3-O10-C11 -164°", "relative_energy_kj_per_mol": 3.27}
{"conformer": "4", "shape": "C1-C2-C3-O4 128°; C2-C3-O4-C5 170°; C3-O4-C5-C6 -2°; C5-C6-C7-C8 -120°; C2-C3-O10-C11 -107°", "relative_energy_kj_per_mol": 3.77}
{"conformer": "5", "shape": "C1-C2-C3-O4 145°; C2-C3-O4-C5 -63°; C3-O4-C5-C6 -9°; C5-C6-C7-C8 0°; C2-C3-O10-C11 -163°", "relative_energy_kj_per_mol": 4.76}

C=C[C@H](O/C=C\CC#N)Oc1ccccc1

{"conformer": "1", "shape": "C1-C2-C3-O4 -25°; C2-C3-O4-C5 -66°; C3-O4-C5-C6 -150°; C5-C6-C7-C8 120°; C2-C3-O10-C11 -167°", "relative_energy_kj_per_mol": 0.00}
{"conformer": "2", "shape": "C1-C2-C3-O4 -18°; C2-C3-O4-C5 -73°; C3-O4-C5-C6 -147°; C5-C6-C7-C8 125°; C2-C3-O10-C11 -173°", "relative_energy_kj_per_mol": 0.89}
{"conformer": "3", "shape": "C1-C2-C3-O4 -110°; C2-C3-O4-C5 -66°; C3-O4-C5-C6 161°; C5-C6-C7-C8 -130°; C2-C3-O10-C11 -165°", "relative_energy_kj_per_mol": 1.35}
{"conformer": "4", "shape": "C1-C2-C3-O4 -107°; C2-C3-O4-C5 -64°; C3-O4-C5-C6 161°; C5-C6-C7-C8 -120°; C2-C3-O10-C11 -164°", "relative_energy_kj_per_mol": 1.49}
{"conformer": "5", "shape": "C1-C2-C3-O4 -110°; C2-C3-O4-C5 -69°; C3-O4-C5-C6 168°; C5-C6-C7-C8 102°; C2-C3-O10-C11 -165°", "relative_energy_kj_per_mol": 2.09}

C=C[C@H](O/C=C/CC#N)[S@](C)=O

{"conformer": "1", "shape": "C1-C2-C3-O4 -165°; C2-C3-O4-C5 77°; C3-O4-C5-C6 -3°; C5-C6-C7-C8 2°; C2-C3-S10-C11 55°", "relative_energy_kj_per_mol": 0.00}
{"conformer": "2", "shape": "C1-C2-C3-O4 0°; C2-C3-O4-C5 87°; C3-O4-C5-C6 -10°; C5-C6-C7-C8 -117°; C2-C3-S10-C11 63°", "relative_energy_kj_per_mol": 1.35}
{"conformer": "3", "shape": "C1-C2-C3-O4 -3°; C2-C3-O4-C5 164°; C3-O4-C5-C6 165°; C5-C6-C7-C8 120°; C2-C3-S10-C11 59°", "relative_energy_kj_per_mol": 1.83}
{"conformer": "4", "shape": "C1-C2-C3-O4 18°; C2-C3-O4-C5 160°; C3-O4-C5-C6 -177°; C5-C6-C7-C8 -119°; C2-C3-S10-C11 -60°", "relative_energy_kj_per_mol": 3.96}
{"conformer": "5", "shape": "C1-C2-C3-O4 -132°; C2-C3-O4-C5 159°; C3-O4-C5-C6 -176°; C5-C6-C7-C8 -120°; C2-C3-S10-C11 -69°", "relative_energy_kj_per_mol": 3.98}